Computed electron affinities of radicals (gas phase, 298.15 K, machine-learned potential, ±0.02 eV)

| radical | anion | electron affinity (eV) |
| --- | --- | --- |
| CCC(S)[CH]C(=O)O | CCC(S)[CH-]C(=O)O | 2.066 |
| CCC([S])CC(=O)O | CCC([S-])CC(=O)O | 2.377 |
| CCC(S)CC([O])=O | CCC(S)CC(=O)[O-] | 3.760 |